# Calculated conformers of CC(=O)N[C@@]12CSCC[C@@H]1CC[C@@H](O)[C@H]2C(C)=O (isolated molecules, atoms numbered as in the SMILES, hydrogens last, ±0.1 kcal/mol)

conformer  shape                                                                                                                                                                                                                                                                                                            energy above the lowest (kcal/mol)
1          C1-C2-N4-C5 -170°; C2-N4-C5-C6 -62°; C12-C13-O14-H35 177°; C13-C15-C16-C17 -130°; N4 on C5 equatorial; C15 on C5 axial; C11 on C10 equatorial; N4 on C5 axial; C6 on C5 equatorial; C9 on C10 axial; O14 on C13 axial; C16 on C15 equatorial; hydrogen bond N4-H···O14 2.03 Å; hydrogen bond O14-H···O18 1.94 Å  0.00
2          C1-C2-N4-C5 166°; C2-N4-C5-C6 54°; C12-C13-O14-H35 -179°; C13-C15-C16-C17 -155°; N4 on C5 equatorial; C15 on C5 axial; C11 on C10 equatorial; N4 on C5 axial; C6 on C5 equatorial; C9 on C10 axial; O14 on C13 axial; C16 on C15 equatorial; hydrogen bond O14-H···O18 1.92 Å                                    1.73
3          C1-C2-N4-C5 169°; C2-N4-C5-C6 52°; C12-C13-O14-H35 -179°; C13-C15-C16-C17 -156°; N4 on C5 equatorial; C15 on C5 axial; C11 on C10 equatorial; N4 on C5 axial; C6 on C5 equatorial; C9 on C10 axial; O14 on C13 axial; C16 on C15 equatorial; hydrogen bond O14-H···O18 1.92 Å                                    1.80
4          C1-C2-N4-C5 -174°; C2-N4-C5-C6 56°; C12-C13-O14-H35 -164°; C13-C15-C16-C17 -109°; N4 on C5 axial; C15 on C5 equatorial; C11 on C10 axial; N4 on C5 equatorial; C6 on C5 axial; C9 on C10 equatorial; O14 on C13 equatorial; C16 on C15 axial                                                                     3.25
5          C1-C2-N4-C5 164°; C2-N4-C5-C6 -164°; C12-C13-O14-H35 57°; C13-C15-C16-C17 -144°; N4 on C5 axial; C15 on C5 equatorial; C11 on C10 axial; N4 on C5 equatorial; C6 on C5 axial; C9 on C10 equatorial; O14 on C13 equatorial; C16 on C15 axial; hydrogen bond O14-H···O18 2.16 Å                                    5.02